Computed heats of reaction (isolated molecules, 298.15 K, ±4 kJ/mol)

{"reaction": "COC(=O)N1CCC(C(=O)O)CC1=O + ClCl → COC(=O)N1C(=O)CC(C(=O)O)CC1Cl + Cl", "type": "chlorination of a saturated carbon", "delta_h_kj_per_mol": -122}
{"reaction": "COC(=O)N1CCC(C(=O)O)CC1=O + O → CO + O=C(O)C1CCN(C(=O)O)C(=O)C1", "type": "hydrolysis of the C(=O)-O bond", "delta_h_kj_per_mol": -14}
{"reaction": "COC(=O)N1CCC(C(=O)O)CC1=O + C → COC(=O)N1CCC(C)CC1=O + O=CO", "type": "exchange of groups with methane", "delta_h_kj_per_mol": 32}
{"reaction": "COC(=O)N1CCC(C(=O)O)CC1=O → COC(=O)N1CCCCC1=O + O=C=O", "type": "loss of carbon dioxide", "delta_h_kj_per_mol": -27}
{"reaction": "COC(=O)N1CCC(C(=O)O)CC1=O + ClCl → O=C(O)C1CCN(C(=O)OCCl)C(=O)C1 + Cl", "type": "chlorination of a saturated carbon", "delta_h_kj_per_mol": -116}
{"reaction": "COC(=O)N1CCC(C(=O)O)CC1=O + CN → CNC(=O)C1CCN(C(=O)OC)C(=O)C1 + O", "type": "condensation of the acid with methylamine", "delta_h_kj_per_mol": -30}
{"reaction": "COC(=O)N1CCC(C(=O)O)CC1=O + CO → COC(=O)C1CCN(C(=O)OC)C(=O)C1 + O", "type": "esterification with methanol", "delta_h_kj_per_mol": -22}